Calculated isomers of C7H9F3O2 (isolated molecules, 298.15 K, machine-learned potential, ±0.9 kJ/mol):

isomer: ΔH relative to the lowest isomer listed (kJ/mol)
- C=C[C@H](O/C=C\OC)C(F)(F)F: 0.0
- C=C[C@H](O/C=C/OC)C(F)(F)F: 1.3